A distorted molecule: calculated positions (Å), relaxed positions (Å), forces (meV/Å, ±9) and work on the way back, half of force times distance (meV); atoms in the order of the SMILES, hydrogens last

**C=C(/C=C\Cl)CCl**

atom  x (Å)   y (Å)   z (Å)   x0 (Å)  y0 (Å)  z0 (Å)  Fx (meV/Å)  Fy (meV/Å)  Fz (meV/Å)  work (meV)
C1    0.028   1.502   1.127   0.059   1.471   1.146   -1215       813         1535        -17
C2    0.126   0.512   0.300   0.105   0.436   0.296   -2977       -3046       -729        148
C3    -1.153  -0.404  0.168   -1.084  -0.411  0.183   3849        2933        882         129
C4    -1.385  -1.467  -0.521  -1.358  -1.493  -0.553  1966        -1446       -1910       76
Cl5   -0.320  -2.359  -1.608  -0.316  -2.282  -1.681  -276        568         331         9
C6    1.276   0.156   -0.489  1.314   0.104   -0.536  2771        -1771       -2581       159
Cl7   2.784   1.235   -0.351  2.686   1.212   -0.293  -1096       -491        246         66
H8    -0.849  1.658   1.745   -0.836  1.662   1.721   18          51          -247        3
H9    0.839   2.127   1.260   0.901   2.132   1.279   1453        1309        368         52
H10   -1.885  -0.123  0.859   -1.906  -0.103  0.819   -1192       499         678         4
H11   -2.276  -1.944  -0.468  -2.319  -1.977  -0.483  -2488       -1343       200         74
H12   1.695   -0.926  -0.309  1.678   -0.892  -0.306  -1005       2138        -155        45
H13   1.050   0.222   -1.600  1.074   0.139   -1.594  191         -214        1382        15

Sum of the work: 765 meV. Energy above the relaxed shape: 773 meV